**Enthalpies of isomers (computed, gas phase, 298.15 K)**

**C7H6BrCl2FN2 (±0.2 kcal/mol)**

isomer: ΔH relative to the lowest isomer listed (kcal/mol)
- F[C@@H]1CC[C@](Cl)(Br)c2nc(Cl)[nH]c21: 0.4
- F[C@@H]1CC[C@@](Cl)(Br)c2nc(Cl)[nH]c21: 0.0

**C16H30N2OS (±0.9 kcal/mol)**

- CC[C@@H](O)[C@H]1CC[C@H]2SCC[C@@]12N[C@H]1CCC[C@@H](C)N1: 0.0
- CC(C)[C@@]1(S[C@H]2NCCO2)CCCC[C@@H]2CCNC[C@@H]21: 26.3